Isomers (calculated, gas phase, 298.15 K, ±0.4 kcal/mol)

C5H10BNO2

isomer: ΔH relative to the lowest isomer listed (kcal/mol)
CC(=O)CCBC(N)=O: 0.0
CC(=O)BCNC(C)=O: 7.3
O=[N+]([O-])BCC1CCC1: 75.6

C4H11BO3S

C[S@](=O)CCCB(O)O: 0.0
COCCSCB(O)O: 0.9
CS(=O)(=O)CBCCO: 80.7
CS(=O)(=O)BCCCO: 88.0

C6H6S

thiophenol (Sc1ccccc1): 0.0
C#CC(=S)CC=C: 68.4
C#CC=C=CSC: 79.9

C8H14O3Si

C[Si](C)(C)/C(O)=C/C(=O)CC=O: 0.0
C[Si](C)(C)/C(O)=C\C(=O)CC=O: 7.5